Tautomers (calculated, gas phase, 298.15 K, from a machine-learned potential, ±3 kJ/mol)

tautomer A,tautomer B,ΔH (A to B) (kJ/mol),ΔG (A to B) (kJ/mol),B at equilibrium (%)
O=C(O)COC(O)C(=O)c1ccccc1,O=C(O)COC(=O)C(O)c1ccccc1,-38,-39,>99
O=C(O)COC(O)=C(O)c1ccccc1,O=C(O)COC(=O)C(O)c1ccccc1,-87,-89,>99
O=C(OC=C(O)O)C(O)c1ccccc1,O=C(O)COC(=O)C(O)c1ccccc1,-104,-102,>99
OC(O)=COC(O)=C(O)c1ccccc1,O=C(O)COC(=O)C(O)c1ccccc1,-211,-208,>99
CC(C)C1CC(Cl)=C(O)O1,CC(C)C1CC(Cl)C(=O)O1,-96,-95,>99
OC=C1CCCCC1O,O=CC1CCCCC1O,-33,-32,>99
OOC(O)=CCC(F)(F)F,O=C(CCC(F)(F)F)OO,-106,-105,>99